**Calculated vibrations of CO[C@H]1COC(=O)[C@H]1C(C)=O, C7H10O4 (isolated molecules, harmonic)**

Vibrational wavenumbers, cm⁻¹: 57, 63, 107, 134, 154, 172, 206, 219, 303, 330, 363, 447, 469, 544, 602, 639, 731, 794, 816, 866, 938, 969, 987, 1035, 1051, 1089, 1111, 1157, 1186, 1190, 1214, 1242, 1257, 1273, 1293, 1335, 1384, 1399, 1408, 1471, 1482, 1485, 1504, 1511, 1517, 1771, 1850, 3010, 3053, 3055, 3066, 3071, 3074, 3129, 3143, 3154, 3170
Zero-point energy: 4.591 eV
Entropy at 298.15 K (vibrations below 60 cm^-1 counted as 60): 434.5 J/(mol K)
Rotational constants (GHz): 1.281, 1.179, 0.762